Computed conformers (gas phase, atoms numbered as in the SMILES, hydrogens last, ±0.4 kJ/mol)

**C=C(C)CC(=O)/C=C/c1ccc(C)cc1**

| conformer | shape | ΔE (kJ/mol) |
| --- | --- | --- |
| 1 | C1-C2-C4-C5 -115°; C2-C4-C5-O6 -116°; C4-C5-C7-C8 180°; C7-C8-C9-C10 -2° | 0.00 |
| 2 | C1-C2-C4-C5 116°; C2-C4-C5-O6 114°; C4-C5-C7-C8 178°; C7-C8-C9-C10 -180° | 0.06 |
| 3 | C1-C2-C4-C5 -115°; C2-C4-C5-O6 -113°; C4-C5-C7-C8 -180°; C7-C8-C9-C10 177° | 0.17 |
| 4 | C1-C2-C4-C5 -116°; C2-C4-C5-O6 -117°; C4-C5-C7-C8 -180°; C7-C8-C9-C10 -6° | 0.18 |
| 5 | C1-C2-C4-C5 112°; C2-C4-C5-O6 -4°; C4-C5-C7-C8 0°; C7-C8-C9-C10 0° | 2.82 |

**C=C(C)CC(=O)/C=C\c1ccc(C)cc1**

| conformer | shape | ΔE (kJ/mol) |
| --- | --- | --- |
| 1 | C1-C2-C4-C5 -110°; C2-C4-C5-O6 -21°; C4-C5-C7-C8 -60°; C7-C8-C9-C10 -32° | 0.00 |
| 2 | C1-C2-C4-C5 -115°; C2-C4-C5-O6 15°; C4-C5-C7-C8 58°; C7-C8-C9-C10 -144° | 0.23 |
| 3 | C1-C2-C4-C5 -115°; C2-C4-C5-O6 -105°; C4-C5-C7-C8 176°; C7-C8-C9-C10 3° | 0.96 |
| 4 | C1-C2-C4-C5 -117°; C2-C4-C5-O6 -112°; C4-C5-C7-C8 45°; C7-C8-C9-C10 -137° | 1.35 |

**C=C(C)CC(=O)/C=C/c1ccc(OC)cc1**

| conformer | shape | ΔE (kJ/mol) |
| --- | --- | --- |
| 1 | C1-C2-C4-C5 -118°; C2-C4-C5-O6 -119°; C4-C5-C7-C8 -179°; C7-C8-C9-C10 178°; C11-C12-O13-C14 0° | 0.00 |
| 2 | C1-C2-C4-C5 -114°; C2-C4-C5-O6 -111°; C4-C5-C7-C8 179°; C7-C8-C9-C10 177°; C11-C12-O13-C14 0° | 0.03 |
| 3 | C1-C2-C4-C5 -115°; C2-C4-C5-O6 -117°; C4-C5-C7-C8 -180°; C7-C8-C9-C10 176°; C11-C12-O13-C14 0° | 0.05 |
| 4 | C1-C2-C4-C5 -130°; C2-C4-C5-O6 -105°; C4-C5-C7-C8 1°; C7-C8-C9-C10 180°; C11-C12-O13-C14 -1° | 0.86 |
| 5 | C1-C2-C4-C5 -114°; C2-C4-C5-O6 -113°; C4-C5-C7-C8 180°; C7-C8-C9-C10 -5°; C11-C12-O13-C14 1° | 1.13 |